**Electron affinities of radicals, calculated (isolated molecules, 298.15 K, from a machine-learned potential, ±0.5 kcal/mol)**

radical	anion	electron affinity (kcal/mol)
[CH2]C(=O)Nc1ccoc1	[CH2-]C(=O)Nc1ccoc1	40.6
[O]c1cscc1O	[O-]c1cscc1O	53.2
CC(=O)[N]c1ccoc1	CC(=O)[N-]c1ccoc1	58.9
NCCC([O])O	NCCC([O-])O	59.4
N#CC(=O)C[CH]C=O	N#CC(=O)C[CH-]C=O	61.1
CCC1=CC(F)=N[N]1	CCc1cc(F)n[n-]1	68.0
N#CC(=O)[CH]CC=O	N#CC(=O)[CH-]CC=O	72.2